**Conformers, calculated (isolated molecules, atoms numbered as in the SMILES, hydrogens last, ±0.1 kcal/mol)**

NN[C@@H]1[C@@H](Br)SC[C@H]1Cl

conformer	shape	relative energy (kcal/mol)
1	H10-N1-N2-C3 143°; N1-N2-C3-C4 53°	0.00
2	H10-N1-N2-C3 85°; N1-N2-C3-C4 -75°	0.65
3	H10-N1-N2-C3 160°; N1-N2-C3-C4 -70°	1.13
4	H10-N1-N2-C3 -82°; N1-N2-C3-C4 -158°	1.37
5	H10-N1-N2-C3 -27°; N1-N2-C3-C4 -74°	3.46

C[C@H](CC1CC1)OC(=O)CC(N)=O

conformer	shape	relative energy (kcal/mol)
1	C1-C2-C3-C4 -178°; C2-C3-C4-C5 159°; C1-C2-O7-C8 -141°; C2-O7-C8-O9 5°; O7-C8-C10-C11 -146°; hydrogen bond N12-H···O9 1.99 Å	0.00
2	C1-C2-C3-C4 69°; C2-C3-C4-C5 77°; C1-C2-O7-C8 -157°; C2-O7-C8-O9 1°; O7-C8-C10-C11 -145°; hydrogen bond N12-H···O9 1.99 Å	0.27
3	C1-C2-C3-C4 178°; C2-C3-C4-C5 -80°; C1-C2-O7-C8 -84°; C2-O7-C8-O9 1°; O7-C8-C10-C11 -173°; hydrogen bond N12-H···O9 1.94 Å	0.31
4	C1-C2-C3-C4 68°; C2-C3-C4-C5 -91°; C1-C2-O7-C8 -157°; C2-O7-C8-O9 3°; O7-C8-C10-C11 -156°; hydrogen bond N12-H···O9 1.97 Å	0.74
5	C1-C2-C3-C4 -52°; C2-C3-C4-C5 -152°; C1-C2-O7-C8 -82°; C2-O7-C8-O9 1°; O7-C8-C10-C11 -148°; hydrogen bond N12-H···O9 1.99 Å	1.36

O=C(/C=C/C1CCC1)Cc1ccncc1

conformer	shape	relative energy (kcal/mol)
1	O1-C2-C3-C4 177°; C3-C4-C5-C6 126°; O1-C2-C9-C10 -101°; C2-C9-C10-C11 -129°	0.00
2	O1-C2-C3-C4 175°; C3-C4-C5-C6 124°; O1-C2-C9-C10 -102°; C2-C9-C10-C11 -133°	0.02
3	O1-C2-C3-C4 3°; C3-C4-C5-C6 129°; O1-C2-C9-C10 114°; C2-C9-C10-C11 113°	0.46
4	O1-C2-C3-C4 3°; C3-C4-C5-C6 -127°; O1-C2-C9-C10 114°; C2-C9-C10-C11 121°	0.46
5	O1-C2-C3-C4 -1°; C3-C4-C5-C6 -126°; O1-C2-C9-C10 -108°; C2-C9-C10-C11 -119°	0.46

O=C[C@H]1C[C@H](C2CC2)CO1

conformer	shape	relative energy (kcal/mol)
1	O1-C2-C3-C4 36°; C4-C5-C6-C7 86°	0.00
2	O1-C2-C3-C4 95°; C4-C5-C6-C7 85°	0.36
3	O1-C2-C3-C4 31°; C4-C5-C6-C7 87°	0.61
4	O1-C2-C3-C4 95°; C4-C5-C6-C7 -161°	0.72
5	O1-C2-C3-C4 36°; C4-C5-C6-C7 -42°	1.10